Bond dissociation enthalpies, calculated (isolated molecules, 298.15 K, some bonds left out, from a machine-learned potential, ±0.5 kcal/mol):

NC(C=O)c1nnno1

bond: radicals formed, bond dissociation enthalpy (kcal/mol)
N-H: [NH]C(C=O)c1nnno1 + [H] (hydrogen atom), 102.6
C-H: NC([C]=O)c1nnno1 + [H] (hydrogen atom), 90.8
C-N: [NH2] (amino radical) + O=C[CH]c1nnno1, 73.1
C-H: N[C](C=O)c1nnno1 + [H] (hydrogen atom), 66.6
C-C: N[CH]c1nnno1 + [CH]=O (formyl radical), 59.3

NC(CO)C1CC1

C-H: NC(CO)C1[CH]C1 + [H] (hydrogen atom), 108.8
C-H: NC(CO)[C]1CC1 + [H] (hydrogen atom), 106.8
O-H: NC(C[O])C1CC1 + [H] (hydrogen atom), 106.1
N-H: [NH]C(CO)C1CC1 + [H] (hydrogen atom), 101.5
C-O: [CH2]C(N)C1CC1 + [OH] (hydroxyl radical), 97.0
C-H: NC([CH]O)C1CC1 + [H] (hydrogen atom), 93.8
C-C: N[CH]CO + [CH]1CC1, 93.7
C-H: N[C](CO)C1CC1 + [H] (hydrogen atom), 92.5
C-N: [NH2] (amino radical) + OC[CH]C1CC1, 87.0
C-C: N[CH]C1CC1 + [CH2]O, 81.8

NC(F)Sc1nnon1

C-F: N[CH]Sc1nnon1 + [F] (fluorine atom), 106.7
N-H: [NH]C(F)Sc1nnon1 + [H] (hydrogen atom), 104.5
C-S: NC(F)[S] + [c]1nnon1, 96.7
C-H: N[C](F)Sc1nnon1 + [H] (hydrogen atom), 95.9
C-N: [NH2] (amino radical) + F[CH]Sc1nnon1, 92.9

NC(O)c1c[nH]nn1

C-H: NC(O)c1[c][nH]nn1 + [H] (hydrogen atom), 122.5
O-H: NC([O])c1c[nH]nn1 + [H] (hydrogen atom), 109.3
C-C: N[CH]O + [c]1c[nH]nn1, 108.8
N-H: NC(O)C1=C[N]N=N1 + [H] (hydrogen atom), 107.2
N-H: [NH]C(O)c1c[nH]nn1 + [H] (hydrogen atom), 102.9
C-H: N[C](O)c1c[nH]nn1 + [H] (hydrogen atom), 85.9
C-O: N[CH]c1c[nH]nn1 + [OH] (hydroxyl radical), 85.0
C-N: [NH2] (amino radical) + O[CH]c1c[nH]nn1, 81.6

NC(O)c1cncnn1

C-H: NC(O)c1cn[c]nn1 + [H] (hydrogen atom), 110.9
O-H: NC([O])c1cncnn1 + [H] (hydrogen atom), 110.1
C-H: NC(O)c1[c]ncnn1 + [H] (hydrogen atom), 106.9
N-H: [NH]C(O)c1cncnn1 + [H] (hydrogen atom), 103.3
C-C: N[CH]O + [c]1cncnn1, 99.2
C-O: N[CH]c1cncnn1 + [OH] (hydroxyl radical), 77.9
C-H: N[C](O)c1cncnn1 + [H] (hydrogen atom), 75.8
C-N: [NH2] (amino radical) + O[CH]c1cncnn1, 73.3

NC(S)Cc1cncs1

C-H: NC(S)Cc1[c]ncs1 + [H] (hydrogen atom), 113.8
C-H: NC(S)Cc1cn[c]s1 + [H] (hydrogen atom), 110.5
C-C: [CH2]C(N)S + [c]1cncs1, 108.6
N-H: [NH]C(S)Cc1cncs1 + [H] (hydrogen atom), 100.2
C-H: N[C](S)Cc1cncs1 + [H] (hydrogen atom), 89.0
C-H: NC(S)[CH]c1cncs1 + [H] (hydrogen atom), 87.5
S-H: NC([S])Cc1cncs1 + [H] (hydrogen atom), 86.8
C-N: [NH2] (amino radical) + S[CH]Cc1cncs1, 81.4
C-S: N[CH]Cc1cncs1 + [SH] (sulfanyl radical), 68.0
C-C: N[CH]S + [CH2]c1cncs1, 67.1

NC1(B(O)O)CCC1

B-O: NC1([B]O)CCC1 + [OH] (hydroxyl radical), 150.1
O-H: NC1(B([O])O)CCC1 + [H] (hydrogen atom), 104.9
C-H: NC1(B(O)O)C[CH]C1 + [H] (hydrogen atom), 99.0
C-H: NC1(B(O)O)[CH]CC1 + [H] (hydrogen atom), 99.0
N-H: [NH]C1(B(O)O)CCC1 + [H] (hydrogen atom), 97.8
C-B: N[C]1CCC1 + O[B]O, 93.8
C-N: [NH2] (amino radical) + OB(O)[C]1CCC1, 79.5

NC1(C(F)F)CCCO1

C-F: NC1([CH]F)CCCO1 + [F] (fluorine atom), 120.9
N-H: [NH]C1(C(F)F)CCCO1 + [H] (hydrogen atom), 102.7
C-H: NC1([C](F)F)CCCO1 + [H] (hydrogen atom), 101.9
C-H: NC1(C(F)F)[CH]CCO1 + [H] (hydrogen atom), 100.0
C-H: NC1(C(F)F)C[CH]CO1 + [H] (hydrogen atom), 98.2
C-H: NC1(C(F)F)CC[CH]O1 + [H] (hydrogen atom), 93.7
C-C: N[C]1CCCO1 + F[CH]F, 89.7
C-N: [NH2] (amino radical) + FC(F)[C]1CCCO1, 86.8